## Heats of reaction (calculated, isolated molecules, 298.15 K, machine-learned potential, ±0.03 eV)

reaction,reaction enthalpy (eV)
CCCC(O)CCO + ClCl ⇌ CCC(Cl)C(O)CCO + Cl,-1.405
O=CC(O)C(=O)CO + OO ⇌ O=C(O)C(O)C(=O)CO + O,-3.864
C=CC1=CC(C(=C)C)C1 + O ⇌ C=C(C)C1C=C(C(C)O)C1,-0.311
Nc1cc(S)[nH]n1 + O[N+](=O)[O-] ⇌ Nc1n[nH]c(S)c1[N+](=O)[O-] + O,-1.402
COCNC(=O)CCN + ClCl ⇌ NCCC(=O)NCOCCl + Cl,-1.356
NCCNCC1CC1 + [H][H] ⇌ CC(C)CNCCN,-1.635
CSC(C)(C)CC(N)=O + O ⇌ CSC(C)(C)CC(=O)O + N,0.082
CSCC#CCC=O + CN ⇌ CN=CCC#CCSC + O,-0.093